## Bonds broken and formed, calculated (gas phase, 298.15 K, bond dissociation enthalpies in kJ/mol, machine-learned potential, ±2 kJ/mol)

COC1CCCC1Br + Cl (hydrogen chloride) -> COC1CCCC1Cl + Br (hydrogen bromide); broken C-Br in COC1CCCC1Br 295, Cl-H in Cl (hydrogen chloride) 431; formed C-Cl in COC1CCCC1Cl 353, Br-H in Br (hydrogen bromide) 365; ΔH 726 - 718 = 8 kJ/mol

COOC1CCCC1C + O (water) -> CO (methanol) + COOC1CCCC1; broken C-C in COOC1CCCC1C 364, O-H in O (water) 496; formed C-O in CO (methanol) 384, C-H in COOC1CCCC1 405; ΔH 860 - 789 = 71 kJ/mol